Computed conformers of NNc1cc(Cl)c(S(N)(=O)=O)c2cnccc12 (gas phase, atoms numbered as in the SMILES, hydrogens last, ±0.1 kcal/mol)

conformer	shape	energy above the lowest (kcal/mol)
1	H18-N1-N2-C3 -95°; N1-N2-C3-C4 -11°; C5-C7-S8-N9 -58°; C7-S8-N9-H22 -70°	0.00
2	H18-N1-N2-C3 39°; N1-N2-C3-C4 15°; C5-C7-S8-N9 57°; C7-S8-N9-H22 -105°	0.14
3	H18-N1-N2-C3 95°; N1-N2-C3-C4 12°; C5-C7-S8-N9 58°; C7-S8-N9-H22 -103°	0.64
4	H18-N1-N2-C3 39°; N1-N2-C3-C4 15°; C5-C7-S8-N9 118°; C7-S8-N9-H22 133°	1.28
5	H18-N1-N2-C3 95°; N1-N2-C3-C4 13°; C5-C7-S8-N9 -120°; C7-S8-N9-H22 103°	2.24